## Conformers, calculated (isolated molecules, atoms numbered as in the SMILES, hydrogens last, machine-learned potential, ±0.004 eV)

### CN(C)[C@@H]1C[C@@H](C(F)F)[C@H](CCc2ccc[nH]2)N1

conformer: shape, relative energy (eV)
- 1: C1-N2-C4-C5 176°; C5-C6-C7-F8 -61°; C6-C10-C11-C12 -72°; C10-C11-C12-C13 70°; C11-C12-C13-C14 82°; hydrogen bond N17-H···N2 1.97 Å, 0.000
- 2: C1-N2-C4-C5 61°; C5-C6-C7-F8 180°; C6-C10-C11-C12 -173°; C10-C11-C12-C13 -52°; C11-C12-C13-C14 118°, 0.100
- 3: C1-N2-C4-C5 -67°; C5-C6-C7-F8 55°; C6-C10-C11-C12 -78°; C10-C11-C12-C13 56°; C11-C12-C13-C14 87°, 0.108
- 4: C1-N2-C4-C5 -176°; C5-C6-C7-F8 65°; C6-C10-C11-C12 -170°; C10-C11-C12-C13 -49°; C11-C12-C13-C14 119°, 0.130
- 5: C1-N2-C4-C5 -75°; C5-C6-C7-F8 -176°; C6-C10-C11-C12 -54°; C10-C11-C12-C13 -92°; C11-C12-C13-C14 -125°; hydrogen bond N17-H···N18 2.04 Å, 0.160

### CN(C)[C@@H]1C[C@H](C(F)F)[C@@H](CCc2ccc[nH]2)N1

- 1: C1-N2-C4-C5 -59°; C5-C6-C7-F8 59°; C6-C10-C11-C12 171°; C10-C11-C12-C13 52°; C11-C12-C13-C14 106°; hydrogen bond N17-H···N18 2.21 Å, 0.000
- 2: C1-N2-C4-C5 -57°; C5-C6-C7-F8 61°; C6-C10-C11-C12 -176°; C10-C11-C12-C13 -96°; C11-C12-C13-C14 -125°; hydrogen bond N17-H···N18 1.99 Å, 0.030
- 3: C1-N2-C4-C5 -57°; C5-C6-C7-F8 -179°; C6-C10-C11-C12 63°; C10-C11-C12-C13 92°; C11-C12-C13-C14 143°; hydrogen bond N17-H···N18 1.96 Å, 0.067
- 4: C1-N2-C4-C5 57°; C5-C6-C7-F8 60°; C6-C10-C11-C12 172°; C10-C11-C12-C13 50°; C11-C12-C13-C14 102°; hydrogen bond N17-H···N18 2.22 Å, 0.081